## Electron affinities of radicals, calculated (gas phase, 298.15 K, machine-learned potential, ±0.02 eV)

| radical | anion | electron affinity (eV) |
| --- | --- | --- |
| O=Cc1cccc(CC[S])c1 | O=Cc1cccc(CC[S-])c1 | 2.402 |